# Bonds broken and formed (calculated, gas phase, 298.15 K, bond dissociation enthalpies in kJ/mol, ±3 kJ/mol)

CCN(C)c1cnsc1 + hydrogen chloride (Cl) → CCN(C)c1cnsc1Cl + hydrogen ([H][H]); broken C-H in CCN(C)c1cnsc1 487.1, Cl-H in hydrogen chloride (Cl) 431.1; formed C-Cl in CCN(C)c1cnsc1Cl 398.5, H-H in hydrogen ([H][H]) 435.4; ΔH 918.2 - 833.9 = 84.3 kJ/mol

CCN(CC(CC=NO)C(C)(C)C)c1ccccc1 + chlorine (ClCl) → CCN(CC(CC=NO)C(C)(C)C)c1ccccc1Cl + hydrogen chloride (Cl); broken C-H in CCN(CC(CC=NO)C(C)(C)C)c1ccccc1 462.2, Cl-Cl in chlorine (ClCl) 242.0; formed C-Cl in CCN(CC(CC=NO)C(C)(C)C)c1ccccc1Cl 391.2, H-Cl in hydrogen chloride (Cl) 431.1; ΔH 704.2 - 822.3 = -118.1 kJ/mol